Calculated enthalpies of isomers (gas phase, 298.15 K)

**C6H7NO3S (±0.02 eV)**

| isomer | enthalpy above the lowest of these (eV) |
| --- | --- |
| O=C(O)c1cnsc1CCO | 0.000 |
| CCOc1ccc([N+](=O)[O-])s1 | 3.792 |

**C8H15NO2 (±0.009 eV)**

| isomer | enthalpy above the lowest of these (eV) |
| --- | --- |
| C1CC[C@@H]2OCNC[C@H]2OC1 | 0.000 |
| C1CC[C@@H]2OCNC[C@@H]2OC1 | 0.044 |

**C11H17N5O (±0.012 eV)**

| isomer | enthalpy above the lowest of these (eV) |
| --- | --- |
| O=C(c1nnn[nH]1)[C@@H]1CCC[C@@H]2CNCC[C@H]21 | 0.000 |
| O=C(c1nnn[nH]1)[C@@H]1CCC[C@@H]2CNCC[C@@H]21 | 0.078 |
| O=C(c1nnn[nH]1)[C@@H]1CCC[C@H]2CNCC[C@@H]21 | 0.096 |
| O=C(c1nnn[nH]1)[C@@H]1CCC[C@H]2CNCC[C@H]21 | 0.124 |

**C11H9F3OS (±0.03 eV)**

| isomer | enthalpy above the lowest of these (eV) |
| --- | --- |
| O=C(/C=C\S)Cc1ccc(C(F)(F)F)cc1 | 0.000 |
| O=C(/C=C/c1ccc(C(F)(F)F)cc1)CS | 0.065 |
| FC(F)(F)O[C@H]1C=C[C@H](c2cccs2)C=C1 | 0.709 |
| FC(F)(F)c1ccc(C(=S)C[C@@H]2CO2)cc1 | 1.230 |
| FC(F)(F)c1ccc(CC(=S)[C@@H]2CO2)cc1 | 1.264 |
| C[S@@](=O)C=C=Cc1ccc(C(F)(F)F)cc1 | 1.893 |